Enthalpies of homolysis of C1=CC(c2ccccc2)C=C1 (computed, gas phase, 298.15 K, ±0.5 kcal/mol)

bond: radicals formed | enthalpy of homolysis (kcal/mol)
C-C: [CH]1C=CC=C1 + phenyl radical ([c]1ccccc1) | 84.0
C-H: [C]1=CC(c2ccccc2)C=C1 + hydrogen atom ([H]) | 115.4
C-H: [C]1=CC=CC1c1ccccc1 + hydrogen atom ([H]) | 116.5
C-H: C1=C[C](c2ccccc2)C=C1 + hydrogen atom ([H]) | 73.0
C-H: [c]1ccccc1C1C=CC=C1 + hydrogen atom ([H]) | 112.6
C-H: [c]1cccc(C2C=CC=C2)c1 + hydrogen atom ([H]) | 112.5
C-H: [c]1ccc(C2C=CC=C2)cc1 + hydrogen atom ([H]) | 112.9